Proton affinities (calculated, gas phase, 298.15 K, ±2 kJ/mol)

COc1cnccc1C(F)(F)F:

ion formed	atom	proton affinity (kJ/mol)
COc1c[nH+]ccc1C(F)(F)F	N	909.0
C[OH+]c1cnccc1C(F)(F)F	O	747.1

C#CC(N)C(=O)NCC(=O)O:

ion formed	atom	proton affinity (kJ/mol)
C#CC([NH3+])C(=O)NCC(=O)O	N	921.9
C#CC(N)C(=[OH+])NCC(=O)O	O	919.0

CC(C)COC(=O)C[N+](=O)[O-]:

ion formed	atom	proton affinity (kJ/mol)
CC(C)COC(=[OH+])C[N+](=O)[O-]	O	817.7

CCC1CC(N)CO1:

ion formed	atom	proton affinity (kJ/mol)
CCC1CC([NH3+])CO1	N	928.7
CCC1CC(N)C[OH+]1	O	869.2

FC(F)N1CC1:

ion formed	atom	proton affinity (kJ/mol)
FC(F)[NH+]1CC1	N	858.8

[C-]#[N+]CC(N)=O:

ion formed	atom	proton affinity (kJ/mol)
[C-]#[N+]CC(N)=[OH+]	O	811.7

O=C(O)C(O)C(=O)OCC(F)(F)F:

ion formed	atom	proton affinity (kJ/mol)
O=C(OCC(F)(F)F)C(O)C(O)=[OH+]	O	807.2
O=C(O)C(O)C(=[OH+])OCC(F)(F)F	O	800.2
O=C(O)C([OH2+])C(=O)OCC(F)(F)F	O	782.9
O=C(O)C(O)C(=O)[OH+]CC(F)(F)F	O	725.6

O=C(CBr)Oc1ccccc1:

ion formed	atom	proton affinity (kJ/mol)
[OH+]=C(CBr)Oc1ccccc1	O	822.2
O=C(CBr)[OH+]c1ccccc1	O	746.4